Calculated heats of reaction (gas phase, 298.15 K, machine-learned potential, ±3 kJ/mol)

| reaction | type | heat of reaction (kJ/mol) |
| --- | --- | --- |
| CS(=O)(=O)C(N)CC1CO1 + ClCl = CS(=O)(=O)C(N)(Cl)CC1CO1 + Cl | chlorination of a saturated carbon | -125.8 |
| CS(=O)(=O)C(N)CC1CO1 + ClCl = CS(=O)(=O)C(N)C(Cl)C1CO1 + Cl | chlorination of a saturated carbon | -115.3 |
| CS(=O)(=O)C(N)CC1CO1 + C = CC(N)S(C)(=O)=O + CC1CO1 | exchange of groups with methane | 11.2 |
| CS(=O)(=O)C(N)CC1CO1 + O = CS(=O)(=O)C(N)CC(O)CO | opening of the epoxide with water | -96.2 |